Electron affinities of radicals, calculated (isolated molecules, 298.15 K, from a machine-learned potential, ±0.03 eV):

radical                              anion                                 electron affinity (eV)
C=CC([CH]C#N)CC(C=C)OC               C=CC([CH-]C#N)CC(C=C)OC               1.693
[CH2]C(=O)NC(C=C)CC(C=C)C(=C)C       C=CC(CC(C=C)C(=C)C)NC([CH2-])=O       1.788
[CH2]C(=O)NC(C=C)CC(C=C)C(=O)OC      C=CC(CC(C=C)C(=O)OC)NC([CH2-])=O      1.887
C=C[C](CC(C=C)OC)C(=O)OC             C=C[C-](CC(C=C)OC)C(=O)OC             1.890
C=CC([CH]C(=O)O)CC(C=C)SC            C=CC([CH-]C(=O)O)CC(C=C)SC            2.003
C=CC([CH]C(C)=O)CC(C=C)[Si](C)(C)C   C=CC([CH-]C(C)=O)CC(C=C)[Si](C)(C)C   2.054
[CH2]C(=O)OC(C=C)CC(C=C)CC(=O)O      C=CC(CC(=O)O)CC(C=C)OC([CH2-])=O      2.095
C=CC([CH]C(=O)O)CC(C=C)OC(C)=O       C=CC([CH-]C(=O)O)CC(C=C)OC(C)=O       2.114
[CH2]C(=O)CC(C=C)CC(C=C)[Si](C)(C)C  C=CC(CC([CH2-])=O)CC(C=C)[Si](C)(C)C  2.240
C=C[C](CC(C=C)NC(C)=O)C(=O)OC        C=C[C-](CC(C=C)NC(C)=O)C(=O)OC        2.250
[CH2]C(=O)OC(C=C)CC(C=C)B(O)O        C=CC(CC(C=C)B(O)O)OC([CH2-])=O        2.447
C=CC(CC(C=C)C(=C)C)[N]C(C)=O         C=CC(CC(C=C)C(=C)C)[N-]C(C)=O         2.963
C=CC(CC(C=C)C(=O)OC)[N]C(C)=O        C=CC(CC(C=C)C(=O)OC)[N-]C(C)=O        3.032
C=CC(CC(C=C)B([O])O)OC(C)=O          C=CC(CC(C=C)B([O-])O)OC(C)=O          3.346
C=CC(CC([O])=O)CC(C=C)OC(C)=O        C=CC(CC(=O)[O-])CC(C=C)OC(C)=O        3.635
C=CC(CC([O])=O)CC(C=C)SC             C=CC(CC(=O)[O-])CC(C=C)SC             3.699